Geometry, calculated (gas phase, Å, at the energy minimum)

16
C5H6N2O3
H 0.3943 -1.0138 0.1975
C -0.9186 -0.0031 2.5242
H -0.4785 1.6975 1.4554
H -1.3244 0.5131 3.3776
N 0.4970 0.8583 -0.6906
C 0.5259 0.6241 -3.1223
H 0.5636 1.7022 -3.2702
O -1.2260 -1.8089 3.8563
C 1.1657 0.2879 -1.8095
N -0.9534 -1.4441 2.7205
H -0.5243 0.3358 -3.1105
O 2.1839 -0.3457 -1.6823
H 1.0504 0.1170 -3.9246
C -0.4272 0.6163 1.4480
C 0.1963 0.0512 0.2534
O -0.7248 -2.1878 1.7771
SMILES: CC(=O)/N=C/C=C\[N+](=O)[O-]

16
C5H6N2O3
O -0.4423 -3.2418 0.2058
C -0.3607 -0.5520 -0.7177
C 0.7543 -0.6447 0.2348
H 1.2751 2.6093 2.1059
N 1.4099 0.3695 0.6476
C -1.2004 -1.5052 -1.1314
C 0.5830 2.5727 1.2670
C 1.1366 1.6760 0.1979
O -1.9847 -3.6251 -1.2739
O 1.4112 2.0375 -0.9225
H -1.9770 -1.3370 -1.8582
N -1.1967 -2.8927 -0.6911
H 1.0378 -1.6182 0.6057
H -0.3573 2.1666 1.6401
H -0.5175 0.4184 -1.1712
H 0.4286 3.5666 0.8611
SMILES: CC(=O)/N=C\C=C/[N+](=O)[O-]

19
C5H13P
H 1.1542 -0.3672 2.2145
H -0.5895 -0.3734 2.4968
C -0.0370 -0.3240 0.3930
H -1.1151 1.7017 -1.8105
C 0.2004 -0.7453 1.8437
H 0.9338 -0.6294 -1.5349
C -0.1498 1.9741 -1.3860
H -1.3873 -1.9597 -0.0091
H 2.0527 -0.4966 -0.1731
H 1.2465 1.7677 0.6295
C -1.3852 -0.8697 -0.0777
H -2.2026 -0.4895 0.5359
C 1.0802 -0.8790 -0.4845
H 0.2192 -1.8349 1.9168
H -0.0497 3.0551 -1.4715
H -1.5845 -0.6031 -1.1163
H 0.6414 1.5028 -1.9644
P -0.1324 1.5395 0.4048
H 1.1048 -1.9690 -0.4068
SMILES: C[P@@H]C(C)(C)C